## Calculated proton affinities of O=CN(CCc1ccccc1)CC1CCC1 (gas phase, 298.15 K, from a machine-learned potential, ±0.6 kcal/mol)

ion formed: atom; proton affinity (kcal/mol)
[OH+]=CN(CCc1ccccc1)CC1CCC1: O; 220.7